Calculated conformers (isolated molecules, atoms numbered as in the SMILES, hydrogens last, ±0.4 kJ/mol)

**CN(C)[C@@H]1O[C@@H]([C@](C)(/C=N/O)c2ccccc2)CC[C@H]1O**

| conformer | shape | ΔE (kJ/mol) |
| --- | --- | --- |
| 1 | C1-N2-C4-O5 -64°; O5-C6-C7-C8 178°; C6-C7-C9-N10 123°; C9-N10-O11-H34 -180°; C6-C7-C12-C13 124°; N2 on C4 axial; C7 on C6 equatorial; O21 on C20 axial; hydrogen bond O21-H···O5 2.29 Å | 0.00 |
| 2 | C1-N2-C4-O5 60°; O5-C6-C7-C8 49°; C6-C7-C9-N10 -17°; C9-N10-O11-H34 -178°; C6-C7-C12-C13 68° | 12.34 |
| 3 | C1-N2-C4-O5 56°; O5-C6-C7-C8 -55°; C6-C7-C9-N10 8°; C9-N10-O11-H34 179°; C6-C7-C12-C13 -78° | 12.54 |
| 4 | C1-N2-C4-O5 -61°; O5-C6-C7-C8 58°; C6-C7-C9-N10 126°; C9-N10-O11-H34 180°; C6-C7-C12-C13 59°; N2 on C4 axial; C7 on C6 equatorial; O21 on C20 axial | 13.60 |
| 5 | C1-N2-C4-O5 55°; O5-C6-C7-C8 -46°; C6-C7-C9-N10 118°; C9-N10-O11-H34 -180°; C6-C7-C12-C13 124°; hydrogen bond O21-H···N2 2.20 Å | 16.58 |

**CC(=O)C1=C[C@@H](N)C1**

| conformer | shape | ΔE (kJ/mol) |
| --- | --- | --- |
| 1 | C1-C2-C4-C5 -2°; C5-C6-N7-H14 175° | 0.00 |
| 2 | C1-C2-C4-C5 -1°; C5-C6-N7-H14 -74° | 1.49 |
| 3 | C1-C2-C4-C5 -2°; C5-C6-N7-H14 -73° | 5.66 |
| 4 | C1-C2-C4-C5 -178°; C5-C6-N7-H14 -68° | 11.64 |

**CC(C)[C@@H](O)c1ccccc1**

| conformer | shape | ΔE (kJ/mol) |
| --- | --- | --- |
| 1 | C1-C2-C4-O5 57°; C2-C4-O5-H20 172°; C2-C4-C6-C7 107° | 0.00 |
| 2 | C1-C2-C4-O5 172°; C2-C4-O5-H20 178°; C2-C4-C6-C7 93° | 1.78 |
| 3 | C1-C2-C4-O5 -61°; C2-C4-O5-H20 -51°; C2-C4-C6-C7 90° | 6.39 |
| 4 | C1-C2-C4-O5 -63°; C2-C4-O5-H20 56°; C2-C4-C6-C7 -118° | 7.72 |

**CC(=O)N[C@@H]1CC[C@@H](CN)C1**

| conformer | shape | ΔE (kJ/mol) |
| --- | --- | --- |
| 1 | C1-C2-N4-C5 -179°; C2-N4-C5-C6 -165°; C7-C8-C9-N10 -64°; C8-C9-N10-H24 69° | 0.00 |
| 2 | C1-C2-N4-C5 -177°; C2-N4-C5-C6 -169°; C7-C8-C9-N10 -177°; C8-C9-N10-H24 176° | 0.18 |
| 3 | C1-C2-N4-C5 -179°; C2-N4-C5-C6 -74°; C7-C8-C9-N10 -178°; C8-C9-N10-H24 172° | 0.21 |
| 4 | C1-C2-N4-C5 177°; C2-N4-C5-C6 -172°; C7-C8-C9-N10 -179°; C8-C9-N10-H24 59° | 0.79 |
| 5 | C1-C2-N4-C5 -177°; C2-N4-C5-C6 65°; C7-C8-C9-N10 -179°; C8-C9-N10-H24 58° | 1.17 |

**CC(=O)N[C@@H]1CC[C@H](CN)C1**

| conformer | shape | ΔE (kJ/mol) |
| --- | --- | --- |
| 1 | C1-C2-N4-C5 179°; C2-N4-C5-C6 -82°; C7-C8-C9-N10 -59°; C8-C9-N10-H24 86°; hydrogen bond N4-H···N10 2.13 Å | 0.00 |
| 2 | C1-C2-N4-C5 -178°; C2-N4-C5-C6 63°; C7-C8-C9-N10 -50°; C8-C9-N10-H24 -61°; hydrogen bond N10-H···O3 2.17 Å | 12.54 |
| 3 | C1-C2-N4-C5 178°; C2-N4-C5-C6 -84°; C7-C8-C9-N10 -58°; C8-C9-N10-H24 70° | 13.62 |
| 4 | C1-C2-N4-C5 -175°; C2-N4-C5-C6 -77°; C7-C8-C9-N10 179°; C8-C9-N10-H24 -63° | 14.31 |
| 5 | C1-C2-N4-C5 179°; C2-N4-C5-C6 -161°; C7-C8-C9-N10 179°; C8-C9-N10-H24 -59° | 14.65 |

**COC(=O)c1ccc2cc(C(N)=O)oc2c1**

| conformer | shape | ΔE (kJ/mol) |
| --- | --- | --- |
| 1 | C1-O2-C3-O4 0°; O2-C3-C5-C6 0°; C9-C10-C11-N12 -180°; C10-C11-N12-H23 -1° | 0.00 |
| 2 | C1-O2-C3-O4 0°; O2-C3-C5-C6 -180°; C9-C10-C11-N12 -179°; C10-C11-N12-H23 -1° | 0.20 |
| 3 | C1-O2-C3-O4 0°; O2-C3-C5-C6 180°; C9-C10-C11-N12 0°; C10-C11-N12-H23 179° | 16.98 |
| 4 | C1-O2-C3-O4 0°; O2-C3-C5-C6 -1°; C9-C10-C11-N12 12°; C10-C11-N12-H23 173° | 17.25 |
| 5 | C1-O2-C3-O4 0°; O2-C3-C5-C6 0°; C9-C10-C11-N12 -3°; C10-C11-N12-H23 177° | 18.19 |